Electron affinities of radicals, computed (isolated molecules, 298.15 K, machine-learned potential, ±0.5 kcal/mol)

| radical | anion | electron affinity (kcal/mol) |
| --- | --- | --- |
| COC(=O)[CH]C(=O)CCN | COC(=O)[CH-]C(=O)CCN | 66.3 |
| COC(=O)CC(=O)[CH]CN | COC(=O)CC(=O)[CH-]CN | 51.5 |
| COCC=CCC[NH] | COCC=CCC[NH-] | 21.7 |
| [C]#CCNC(=O)CO | [C-]#CCNC(=O)CO | 82.1 |
| C#CC[N]C(=O)CO | C#CC[N-]C(=O)CO | 77.4 |
| C#CCNC(=O)[CH]O | C#CCNC(=O)[CH-]O | 28.2 |
| C#CCNC(=O)C[O] | C#CCNC(=O)C[O-] | 61.9 |
| [NH]c1ccnc(Cl)n1 | [NH-]c1ccnc(Cl)n1 | 70.9 |